## Calculated enthalpies of isomers (gas phase, 298.15 K)

### C5H8OS (±0.7 kJ/mol)

isomer: ΔH relative to the lowest isomer listed (kJ/mol)
S[C@@H]1C[C@H]1[C@H]1CO1: 0
S[C@@H]1C[C@H]1[C@@H]1CO1: 0
S[C@@H]1C[C@@H]1[C@H]1CO1: 4
S[C@@H]1C[C@@H]1[C@@H]1CO1: 7

### C9H11BO2S (±2 kJ/mol)

OB(O)CC(=S)Cc1ccccc1: 0
Cc1ccc(CC(=S)B(O)O)cc1: 10
OB(O)/C=C/[C@@H]1C[C@@H]1c1cccs1: 119

### C9H16O2S2 (±1 kJ/mol)

CS(=O)(=O)[C@@]12CC[C@@H]1CCCCS2: 0
CS(=O)(=O)[C@@]12CC[C@H]1CCCCS2: 22